Conformers, calculated (gas phase, atoms numbered as in the SMILES, hydrogens last, from a machine-learned potential, ±0.1 kcal/mol)

C#CCCC(=O)/C=C/c1ccc(Cl)cc1

conformer: shape, relative energy (kcal/mol)
1: C2-C3-C4-C5 -180°; C3-C4-C5-O6 0°; C4-C5-C7-C8 0°; C7-C8-C9-C10 5°, 0.00
2: C2-C3-C4-C5 -179°; C3-C4-C5-O6 1°; C4-C5-C7-C8 178°; C7-C8-C9-C10 -4°, 0.02
3: C2-C3-C4-C5 72°; C3-C4-C5-O6 18°; C4-C5-C7-C8 1°; C7-C8-C9-C10 0°, 1.09
4: C2-C3-C4-C5 70°; C3-C4-C5-O6 71°; C4-C5-C7-C8 9°; C7-C8-C9-C10 0°, 1.22
5: C2-C3-C4-C5 -65°; C3-C4-C5-O6 -86°; C4-C5-C7-C8 179°; C7-C8-C9-C10 -5°, 1.39

C#CCCC(=O)/C=C\c1ccc(Cl)cc1

1: C2-C3-C4-C5 72°; C3-C4-C5-O6 17°; C4-C5-C7-C8 56°; C7-C8-C9-C10 31°, 0.00
2: C2-C3-C4-C5 179°; C3-C4-C5-O6 0°; C4-C5-C7-C8 -170°; C7-C8-C9-C10 173°, 0.07
3: C2-C3-C4-C5 178°; C3-C4-C5-O6 -23°; C4-C5-C7-C8 -56°; C7-C8-C9-C10 -37°, 0.13
4: C2-C3-C4-C5 -65°; C3-C4-C5-O6 -57°; C4-C5-C7-C8 43°; C7-C8-C9-C10 -141°, 1.07
5: C2-C3-C4-C5 177°; C3-C4-C5-O6 -127°; C4-C5-C7-C8 40°; C7-C8-C9-C10 48°, 2.04

O=C(CO)NCOc1ccccc1

1: O1-C2-C3-O4 6°; C2-C3-O4-H16 -6°; O1-C2-N5-C6 4°; C2-N5-C6-O7 120°; N5-C6-O7-C8 -72°; hydrogen bond O4-H···O1 2.01 Å, 0.00
2: O1-C2-C3-O4 170°; C2-C3-O4-H16 -86°; O1-C2-N5-C6 -3°; C2-N5-C6-O7 -120°; N5-C6-O7-C8 71°, 0.13
3: O1-C2-C3-O4 -171°; C2-C3-O4-H16 89°; O1-C2-N5-C6 8°; C2-N5-C6-O7 92°; N5-C6-O7-C8 71°, 1.84
4: O1-C2-C3-O4 -178°; C2-C3-O4-H16 -173°; O1-C2-N5-C6 -8°; C2-N5-C6-O7 -97°; N5-C6-O7-C8 -180°, 2.24
5: O1-C2-C3-O4 1°; C2-C3-O4-H16 -1°; O1-C2-N5-C6 -168°; C2-N5-C6-O7 75°; N5-C6-O7-C8 -176°; hydrogen bond O4-H···O1 1.99 Å, 2.47

N#Cc1ccc(/C(CO)=N/O)cc1

1: C5-C6-C7-C8 150°; C6-C7-C8-O9 113°; C7-C8-O9-H18 63°; C7-N10-O11-H19 180°; hydrogen bond O9-H···O11 2.18 Å, 0.00
2: C5-C6-C7-C8 157°; C6-C7-C8-O9 -137°; C7-C8-O9-H18 65°; C7-N10-O11-H19 -18°; hydrogen bond O11-H···O9 1.82 Å, 5.41
3: C5-C6-C7-C8 -30°; C6-C7-C8-O9 132°; C7-C8-O9-H18 -61°; C7-N10-O11-H19 20°; hydrogen bond O11-H···O9 1.85 Å, 5.43

N#Cc1ccc(/C(CO)=N\O)cc1

1: C5-C6-C7-C8 128°; C6-C7-C8-O9 178°; C7-C8-O9-H18 5°; C7-N10-O11-H19 -177°; hydrogen bond O9-H···N10 2.03 Å, 0.00
2: C5-C6-C7-C8 34°; C6-C7-C8-O9 -78°; C7-C8-O9-H18 -64°; C7-N10-O11-H19 177°, 0.03
3: C5-C6-C7-C8 -36°; C6-C7-C8-O9 -54°; C7-C8-O9-H18 -66°; C7-N10-O11-H19 -176°, 0.99
4: C5-C6-C7-C8 -131°; C6-C7-C8-O9 61°; C7-C8-O9-H18 65°; C7-N10-O11-H19 176°, 1.02

Nc1cc([C@@H](CO)[C@@H](CO)N[C@H]2CCCNC2)ncn1

1: H21-N1-C2-C3 20°; C3-C4-C5-C6 137°; C4-C5-C6-O7 72°; C5-C6-O7-H27 -54°; C4-C5-C8-C9 48°; N11 on C12 equatorial; hydrogen bond O7-H···N18 2.00 Å; hydrogen bond O10-H···N11 2.25 Å, 0.00
2: H21-N1-C2-C3 -168°; C3-C4-C5-C6 145°; C4-C5-C6-O7 -51°; C5-C6-O7-H27 76°; C4-C5-C8-C9 172°; N11 on C12 equatorial; hydrogen bond O10-H···N11 2.10 Å; hydrogen bond N11-H···N18 2.27 Å, 2.63
3: H21-N1-C2-C3 20°; C3-C4-C5-C6 170°; C4-C5-C6-O7 65°; C5-C6-O7-H27 -65°; C4-C5-C8-C9 164°; N11 on C12 equatorial; hydrogen bond O7-H···N18 2.03 Å; hydrogen bond O10-H···N11 2.16 Å; hydrogen bond N11-H···O7 2.13 Å, 5.04
4: H21-N1-C2-C3 -170°; C3-C4-C5-C6 129°; C4-C5-C6-O7 62°; C5-C6-O7-H27 -49°; C4-C5-C8-C9 -78°; N11 on C12 equatorial; hydrogen bond O7-H···N18 2.01 Å; hydrogen bond O10-H···N18 2.04 Å, 5.73
5: H21-N1-C2-C3 -169°; C3-C4-C5-C6 116°; C4-C5-C6-O7 -177°; C5-C6-O7-H27 69°; C4-C5-C8-C9 -84°; N11 on C12 equatorial; hydrogen bond O10-H···N18 1.85 Å, 8.04